# Conformers, computed (isolated molecules, atoms numbered as in the SMILES, hydrogens last, ±0.004 eV)

## NCC1=NCCO1

conformer: shape | energy above the lowest (eV)
- 1: H8-N1-C2-C3 57°; N1-C2-C3-N4 1° | 0.000
- 2: H8-N1-C2-C3 -60°; N1-C2-C3-N4 115° | 0.038
- 3: H8-N1-C2-C3 62°; N1-C2-C3-N4 130° | 0.080

## CN[C@H]1CC[C@@H](/N=C/n2ccnc2)[C@H](NC(C)=O)C1

- 1: C1-N2-C3-C4 70°; C5-C6-N7-C8 -130°; N7-C8-N9-C10 -1°; C6-C14-N15-C16 -55°; C14-N15-C16-C17 179°; N2 on C3 axial; N7 on C6 equatorial; N15 on C14 equatorial | 0.000
- 2: C1-N2-C3-C4 174°; C5-C6-N7-C8 -133°; N7-C8-N9-C10 0°; C6-C14-N15-C16 76°; C14-N15-C16-C17 178°; N2 on C3 equatorial; N7 on C6 axial; N15 on C14 axial | 0.014
- 3: C1-N2-C3-C4 174°; C5-C6-N7-C8 -133°; N7-C8-N9-C10 179°; C6-C14-N15-C16 78°; C14-N15-C16-C17 176°; N2 on C3 equatorial; N7 on C6 axial; N15 on C14 axial | 0.041